**Calculated enthalpies of homolysis (gas phase, 298.15 K, some bonds left out, from a machine-learned potential, ±0.5 kcal/mol)**

BrC1C=CNC=C1

bond: radicals formed; enthalpy of homolysis (kcal/mol)
C-H: BrC1[C]=CNC=C1 + [H]; 115.2
C-H: BrC1C=[C]NC=C1 + [H]; 113.5
C-H: Br[C]1C=CNC=C1 + [H]; 79.5
C-Br: [Br] + [CH]1C=CNC=C1; 49.0

CS(=O)(=O)CC(=O)Cl

C-H: [CH2]S(=O)(=O)CC(=O)Cl + [H]; 104.9
C-H: CS(=O)(=O)[CH]C(=O)Cl + [H]; 98.1
C-C: [CH2]S(C)(=O)=O + O=[C]Cl; 83.9
C-Cl: CS(=O)(=O)C[C]=O + [Cl]; 82.8
C-S: [CH3] + O=C(Cl)C[S](=O)=O; 73.5
C-S: C[S](=O)=O + [CH2]C(=O)Cl; 61.8

COC(=O)CN(C=O)COC(F)(F)F

C-F: COC(=O)CN(C=O)CO[C](F)F + [F]; 128.1
C-O: COC(=O)CN(C=O)C[O] + F[C](F)F; 103.5
C-O: C[O] + O=[C]CN(C=O)COC(F)(F)F; 101.5
C-H: [CH2]OC(=O)CN(C=O)COC(F)(F)F + [H]; 100.4
C-H: COC(=O)CN([CH]OC(F)(F)F)C=O + [H]; 98.6
C-N: COC(=O)C[N]COC(F)(F)F + [CH]=O; 97.3
C-N: COC(=O)C[N]C=O + [CH2]OC(F)(F)F; 97.1
C-H: COC(=O)CN([C]=O)COC(F)(F)F + [H]; 95.6
C-O: [CH2]N(C=O)CC(=O)OC + [O]C(F)(F)F; 94.7
C-N: [CH2]C(=O)OC + O=C[N]COC(F)(F)F; 92.5
C-O: [CH3] + [O]C(=O)CN(C=O)COC(F)(F)F; 90.2
C-H: COC(=O)[CH]N(C=O)COC(F)(F)F + [H]; 90.1
C-C: CO[C]=O + [CH2]N(C=O)COC(F)(F)F; 88.5